Distorted molecules: calculated positions (Å), relaxed positions (Å), forces (eV/Å, ±0.009) and work on the way back, half of force times distance (eV); atoms in the order of the SMILES, hydrogens last

## O=C(/C=C/[SiH3])Cc1ccc(F)cc1

24
positions, relaxed positions, forces, work
O -0.410 2.314 1.706 -0.312 2.306 1.729 2.882 7.353 6.731 0.189
C -0.560 1.568 0.884 -0.686 1.503 0.900 -6.287 -8.659 -0.874 0.671
C -0.466 1.656 -0.461 -0.372 1.659 -0.552 4.376 2.111 -8.244 0.584
C 0.333 2.746 -0.977 0.329 2.706 -1.008 -2.862 -4.536 -3.141 0.145
Si 0.705 2.949 -2.975 0.742 2.950 -2.802 2.595 1.302 4.937 0.476
C -1.474 0.277 1.301 -1.469 0.265 1.284 1.001 -0.232 -0.505 0.008
C -0.664 -0.960 0.997 -0.631 -0.969 1.048 1.618 1.294 2.673 0.089
C -1.014 -1.966 0.165 -1.038 -1.968 0.168 -2.519 -2.898 -2.666 0.029
C -0.298 -3.228 -0.040 -0.255 -3.097 -0.048 -1.307 5.187 1.776 0.305
C 0.838 -3.273 0.625 0.945 -3.204 0.627 4.060 3.210 3.914 0.332
F 1.668 -4.236 0.448 1.710 -4.289 0.427 1.712 -3.268 -0.820 0.131
C 1.481 -2.272 1.562 1.387 -2.230 1.506 -11.535 3.708 -4.493 0.746
C 0.566 -1.004 1.772 0.590 -1.112 1.710 0.336 -9.560 -5.782 0.700
H -0.660 0.772 -1.219 -0.735 0.886 -1.220 -0.089 1.885 2.012 0.110
H 0.699 3.413 -0.301 0.655 3.422 -0.257 0.884 1.905 1.871 0.030
H 0.156 4.221 -3.263 0.193 4.233 -3.282 -0.308 1.014 -0.677 0.007
H 0.186 1.894 -3.594 0.156 1.838 -3.575 -1.651 -2.741 -1.844 0.084
H 2.233 2.834 -3.046 2.205 2.972 -2.989 -0.939 0.364 -0.209 0.032
H -1.777 0.323 2.355 -1.751 0.358 2.331 0.536 0.152 -0.201 0.012
H -2.394 0.251 0.747 -2.375 0.212 0.678 -0.395 0.272 -0.604 0.012
H -2.018 -1.974 -0.455 -1.982 -1.871 -0.352 1.954 0.631 1.504 0.145
H -0.565 -3.922 -0.723 -0.561 -3.881 -0.724 -0.923 -2.014 -1.843 -0.042
H 2.300 -2.348 2.058 2.333 -2.354 2.012 5.170 -1.002 2.736 0.025
H 0.963 -0.378 2.383 0.920 -0.337 2.390 1.690 4.519 3.747 0.069

Sum of the work: 4.888 eV. Energy above the relaxed shape: 5.050 eV

## O=C1[C@H](Cl)CC[C@H]1Br

14
positions, relaxed positions, forces, work
O 0.655 1.650 1.820 0.686 1.629 1.835 -0.246 -0.955 -0.431 0.003
C 0.368 0.826 0.981 0.364 0.862 0.971 0.140 1.728 -0.162 0.032
C -0.710 -0.269 1.076 -0.680 -0.255 1.100 0.546 0.589 1.589 0.031
Cl 0.120 -1.542 2.096 0.096 -1.549 2.068 -0.419 0.191 -0.366 0.009
C -0.909 -0.709 -0.328 -0.922 -0.722 -0.325 -0.247 -0.479 -0.747 0.004
C 0.484 -0.497 -0.995 0.432 -0.511 -1.015 -1.983 0.341 -2.047 0.070
C 0.951 0.817 -0.469 0.926 0.809 -0.450 -0.375 0.190 0.891 0.012
Br 0.065 2.311 -1.452 0.118 2.315 -1.397 0.458 -0.513 0.457 0.024
H -1.579 0.100 1.656 -1.557 0.070 1.651 0.526 -0.422 -0.450 0.013
H -1.274 -1.744 -0.387 -1.273 -1.748 -0.371 0.167 0.358 -0.092 -0.001
H -1.664 -0.044 -0.787 -1.673 -0.073 -0.779 0.388 -0.288 0.087 0.003
H 0.363 -0.479 -2.113 0.367 -0.507 -2.099 0.331 -0.201 1.086 0.011
H 1.141 -1.273 -0.707 1.126 -1.297 -0.710 0.792 -0.828 0.297 0.004
H 2.024 0.973 -0.475 1.995 0.981 -0.479 -0.078 0.288 -0.113 0.003

Sum of the work: 0.217 eV. Energy above the relaxed shape: 0.218 eV

## S/C=C/[C@H]1C[C@H]1[C@H]1CO1

19
positions, relaxed positions, forces, work
S 2.039 -3.443 -1.070 2.039 -3.443 -1.070 0.044 -0.052 -0.012 0.000
C 1.500 -1.814 -1.435 1.500 -1.814 -1.435 0.029 -0.195 0.079 0.000
C 0.586 -1.102 -0.770 0.586 -1.102 -0.770 0.408 1.183 -1.309 0.000
C 0.260 0.308 -1.276 0.202 0.264 -1.170 -4.676 -3.502 8.627 0.670
C -1.211 0.748 -0.936 -1.211 0.748 -0.936 1.143 0.301 -0.679 0.000
C -0.093 1.317 -0.122 -0.093 1.317 -0.122 0.259 -0.092 -1.300 0.000
C 0.016 0.995 1.327 0.016 0.995 1.327 0.246 -0.227 -0.138 0.000
C -1.098 1.234 2.244 -1.098 1.234 2.244 -0.022 -0.033 -0.080 0.000
O -0.776 -0.093 1.813 -0.776 -0.093 1.813 -0.007 0.031 0.032 0.000
H 1.271 -3.622 0.009 1.271 -3.622 0.009 -0.011 0.000 0.012 0.000
H 1.998 -1.404 -2.306 1.998 -1.404 -2.306 0.006 -0.029 0.016 0.000
H 0.094 -1.522 0.099 0.094 -1.522 0.099 -0.125 0.331 -0.059 0.000
H 0.686 0.628 -2.066 0.686 0.628 -2.066 2.833 2.216 -5.316 0.000
H -1.872 0.060 -0.429 -1.872 0.060 -0.429 0.199 -0.224 -0.158 0.000
H -1.667 1.368 -1.692 -1.667 1.368 -1.692 -0.145 0.142 0.139 0.000
H 0.235 2.320 -0.366 0.235 2.320 -0.366 -0.170 0.119 0.122 0.000
H 1.020 1.009 1.740 1.020 1.009 1.740 -0.006 0.008 0.017 0.000
H -2.023 1.626 1.839 -2.023 1.626 1.839 -0.012 0.003 0.006 0.000
H -0.905 1.430 3.290 -0.905 1.430 3.290 0.009 0.018 0.001 0.000

Sum of the work: 0.670 eV. Energy above the relaxed shape: 0.624 eV

## C=C[C@H](C=O)C[C@@H](F)C=C

21
positions, relaxed positions, forces, work
C -2.900 0.303 1.809 -2.900 0.303 1.809 0.023 0.002 0.009 0.000
C -1.656 -0.165 1.713 -1.656 -0.165 1.713 -0.053 -0.007 0.016 0.000
C -0.978 -0.508 0.415 -0.978 -0.508 0.415 -0.021 0.004 0.141 0.000
C -0.910 -2.021 0.338 -0.910 -2.021 0.338 -0.095 0.040 0.027 0.000
O 0.110 -2.663 0.377 0.110 -2.663 0.377 0.068 -0.021 -0.026 0.000
C 0.397 0.137 0.297 0.397 0.137 0.297 0.243 -1.144 -0.731 0.000
C 1.002 -0.126 -1.125 0.998 0.000 -1.090 -0.112 9.560 2.586 0.648
F 0.143 0.631 -1.995 0.143 0.631 -1.995 0.363 -1.175 0.132 0.000
C 2.362 0.602 -1.173 2.362 0.602 -1.173 -0.465 -1.402 -0.126 0.000
C 2.684 1.630 -1.951 2.684 1.630 -1.951 -0.240 -0.020 -0.021 0.000
H -3.344 0.521 2.769 -3.344 0.521 2.769 0.002 0.006 -0.005 0.000
H -3.497 0.490 0.927 -3.497 0.490 0.927 -0.004 -0.005 0.002 0.000
H -1.075 -0.340 2.614 -1.075 -0.340 2.614 -0.003 -0.003 -0.016 0.000
H -1.624 -0.177 -0.404 -1.624 -0.177 -0.404 0.008 0.010 -0.003 0.000
H -1.892 -2.523 0.276 -1.892 -2.523 0.276 0.014 0.004 0.003 0.000
H 0.322 1.200 0.532 0.322 1.200 0.532 0.180 -0.043 -0.418 0.000
H 1.078 -0.320 1.016 1.078 -0.320 1.016 -0.051 -0.009 0.126 0.000
H 1.036 -1.051 -1.380 1.036 -1.051 -1.380 0.046 -5.884 -1.791 0.000
H 3.103 0.138 -0.533 3.103 0.138 -0.533 0.109 0.076 0.009 0.000
H 1.952 2.091 -2.598 1.952 2.091 -2.598 0.024 -0.052 -0.048 0.000
H 3.690 2.022 -1.961 3.690 2.022 -1.961 -0.034 0.065 0.132 0.000

Sum of the work: 0.648 eV. Energy above the relaxed shape: 0.596 eV

## N#CCCC(=O)/C=C\CC(=O)O

21
positions, relaxed positions, forces, work
N 0.822 -0.260 5.626 0.820 -0.282 5.598 0.298 -0.265 -2.349 0.036
C 0.959 -0.394 4.463 0.962 -0.402 4.456 -0.530 0.418 3.756 -0.016
C 1.078 -0.545 3.062 1.107 -0.534 3.007 1.020 0.778 -2.990 0.101
C -0.104 0.107 2.271 -0.073 0.095 2.278 1.134 -0.087 0.621 0.020
C 0.043 -0.022 0.776 0.066 -0.029 0.777 0.694 -0.034 -0.310 0.008
O 1.031 -0.519 0.264 1.036 -0.567 0.275 0.131 -0.172 0.251 0.006
C -1.041 0.529 -0.040 -1.039 0.541 -0.018 -0.819 0.327 1.959 0.023
C -1.095 0.525 -1.353 -1.085 0.538 -1.358 0.194 0.124 -1.922 0.007
C -0.029 -0.024 -2.276 -0.048 -0.028 -2.270 -1.962 -0.821 -0.502 0.019
C -0.402 0.126 -3.771 -0.414 0.145 -3.720 -0.431 0.723 3.353 0.095
O -1.381 0.686 -4.160 -1.416 0.660 -4.144 -0.821 0.300 -0.661 0.005
O 0.522 -0.381 -4.516 0.541 -0.362 -4.522 0.933 -0.633 -2.658 0.011
H 2.014 -0.024 2.686 2.039 -0.062 2.699 -0.907 -0.679 0.625 0.006
H 1.208 -1.599 2.779 1.192 -1.589 2.753 -0.188 0.337 0.145 0.001
H -0.187 1.173 2.533 -0.168 1.153 2.532 -0.050 -0.307 -0.060 0.003
H -1.003 -0.378 2.566 -1.012 -0.373 2.581 -0.990 -0.230 0.234 0.006
H -1.856 0.969 0.549 -1.857 0.987 0.533 0.199 -0.116 -0.441 0.002
H -1.942 0.991 -1.853 -1.941 0.984 -1.847 0.093 -0.143 0.095 0.001
H 0.887 0.451 -2.091 0.929 0.429 -2.102 1.375 0.594 0.146 0.022
H 0.129 -1.087 -2.059 0.119 -1.088 -2.079 0.107 0.181 -0.101 0.000
H 0.216 -0.211 -5.443 0.240 -0.218 -5.429 0.520 -0.295 0.811 0.013

Sum of the work: 0.368 eV. Energy above the relaxed shape: 0.364 eV